A molecule relaxed and distorted: computed positions (Å); atoms in the order of the SMILES, hydrogens last

C#CCCCCC#C

40.5 kJ/mol higher:
atom  x (Å)   y (Å)   z (Å)
C1    -1.465  2.690   -1.071
C2    -0.705  2.148   -0.328
C3    0.200   1.421   0.539
C4    -0.383  0.133   1.147
C5    -0.818  -0.853  -0.001
C6    0.191   -1.192  -0.962
C7    1.436   -1.713  -0.358
C8    2.373   -2.214  0.209
H9    -2.094  3.252   -1.736
H10   1.140   1.213   0.072
H11   0.455   2.101   1.410
H12   -1.250  0.357   1.764
H13   0.355   -0.387  1.764
H14   -1.727  -0.364  -0.550
H15   -1.270  -1.742  0.527
H16   -0.152  -1.936  -1.699
H17   0.523   -0.306  -1.495
H18   3.219   -2.631  0.708

Relaxed:
atom  x (Å)   y (Å)   z (Å)
C1    -1.448  2.713   -1.070
C2    -0.695  2.147   -0.318
C3    0.197   1.428   0.590
C4    -0.417  0.128   1.120
C5    -0.872  -0.828  0.025
C6    0.231   -1.198  -0.973
C7    1.418   -1.754  -0.324
C8    2.386   -2.200  0.239
H9    -2.105  3.224   -1.729
H10   1.134   1.214   0.073
H11   0.450   2.078   1.428
H12   -1.269  0.369   1.755
H13   0.328   -0.365  1.747
H14   -1.693  -0.379  -0.535
H15   -1.252  -1.739  0.488
H16   -0.156  -1.923  -1.688
H17   0.521   -0.318  -1.549
H18   3.243   -2.600  0.722